## Acidities (computed, isolated molecules, 298.15 K, from a machine-learned potential, ±2 kJ/mol)

### NCc1ccncc1C(F)(F)F

| ion formed | atom | deprotonation enthalpy (kJ/mol) |
| --- | --- | --- |
| [NH-]Cc1ccncc1C(F)(F)F | N | 1586 |

### CC(=O)OC(CN(C)C)c1ccccc1

| ion formed | atom | deprotonation enthalpy (kJ/mol) |
| --- | --- | --- |
| [CH2-]C(=O)OC(CN(C)C)c1ccccc1 | C | 1534 |

### NCc1ccc2ccc(O)cc2n1

| ion formed | atom | deprotonation enthalpy (kJ/mol) |
| --- | --- | --- |
| NCc1ccc2ccc([O-])cc2n1 | O | 1419 |
| [NH-]Cc1ccc2ccc(O)cc2n1 | N | 1606 |

### COCCC(=O)OO

| ion formed | atom | deprotonation enthalpy (kJ/mol) |
| --- | --- | --- |
| COC[CH-]C(=O)OO | C | 1475 |
| COCCC(=O)O[O-] | O | 1475 |

### CC(C)CNC(=O)CC=[N+]=[N-]

| ion formed | atom | deprotonation enthalpy (kJ/mol) |
| --- | --- | --- |
| CC(C)C[N-]C(=O)CC=[N+]=[N-] | N | 1470 |
| CC(C)CNC(=O)[CH-]C=[N+]=[N-] | C | 1506 |